**Acidities, calculated (gas phase, 298.15 K, ±0.019 eV)**

CN=C(C)O

ion formed: atom, deprotonation enthalpy (eV)
- CN=C(C)[O-]: O, 15.140

C=CCC(C#N)CC

- C=CC[C-](C#N)CC: C, 16.157